Reaction enthalpies from bond strengths, calculated (gas phase, 298.15 K, bond dissociation enthalpies in kJ/mol, ±2 kJ/mol)

C=C(C(C)C)C1CO1 + hydrogen peroxide (OO) -> water (O) + C=C(C(C)CO)C1CO1; broken H-C in C=C(C(C)C)C1CO1 423.7, O-O in hydrogen peroxide (OO) 209.5; formed H-O in water (O) 496.4, C-O in C=C(C(C)CO)C1CO1 400.2; ΔH 633.2 - 896.6 = -263.4 kJ/mol

CC(=O)Nc1nc(C(C)C)co1 + chlorine (ClCl) -> CC(=O)Nc1nc(C(C)C)c(Cl)o1 + hydrogen chloride (Cl); broken C-H in CC(=O)Nc1nc(C(C)C)co1 510.4, Cl-Cl in chlorine (ClCl) 242.0; formed C-Cl in CC(=O)Nc1nc(C(C)C)c(Cl)o1 428.0, H-Cl in hydrogen chloride (Cl) 431.1; ΔH 752.4 - 859.1 = -106.7 kJ/mol

COC(=O)COC(=O)c1cccc(NC(C)=O)c1 + hydrogen ([H][H]) -> CC(=O)Nc1cccc(C(=O)O)c1 + methyl acetate (COC(C)=O); broken O-C in COC(=O)COC(=O)c1cccc(NC(C)=O)c1 347.9, H-H in hydrogen ([H][H]) 435.4; formed O-H in CC(=O)Nc1cccc(C(=O)O)c1 459.0, C-H in methyl acetate (COC(C)=O) 412.1; ΔH 783.3 - 871.1 = -87.8 kJ/mol